Calculated heats of reaction (isolated molecules, 298.15 K, ±2 to 5 kJ/mol)

reaction: type | heat of reaction (kJ/mol)
- Cc1ccc(CC(=O)N(C)COC(F)(F)F)cc1 + methane (C) -> CC(=O)N(C)COC(F)(F)F + Cc1ccc(C)cc1: exchange of groups with methane | 13
- Cc1ccc(CC(=O)N(C)COC(F)(F)F)cc1 + chlorine (ClCl) -> Cc1ccc(CC(=O)N(C)COC(F)(F)F)c(Cl)c1 + hydrogen chloride (Cl): chlorination of the aromatic ring | -120
- Cc1ccc(CC(=O)N(C)COC(F)(F)F)cc1 + chlorine (ClCl) -> Cc1ccc(C(Cl)C(=O)N(C)COC(F)(F)F)cc1 + hydrogen chloride (Cl): chlorination of a saturated carbon | -101
- Cc1ccc(CC(=O)N(C)COC(F)(F)F)cc1 + nitric acid (O[N+](=O)[O-]) -> Cc1ccc(CC(=O)N(C)COC(F)(F)F)cc1[N+](=O)[O-] + water (O): nitration of the aromatic ring with nitric acid | -116
- COC(=O)CC=CCNC(C)=O + hydrogen bromide (Br) -> COC(=O)CC(Br)CCNC(C)=O: addition of hydrogen bromide to the C=C bond | -75
- COC(=O)CC=CCNC(C)=O + chlorine (ClCl) -> CC(=O)NCC=CCC(=O)OCCl + hydrogen chloride (Cl): chlorination of a saturated carbon | -116
- COC(=O)CC=CCNC(C)=O + 1,3-butadiene (C=CC=C) -> COC(=O)CC1CC=CCC1CNC(C)=O: Diels-Alder reaction with 1,3-butadiene | -171
- COC(=O)CC=CCNC(C)=O + hydrogen bromide (Br) -> COC(=O)CCC(Br)CNC(C)=O: addition of hydrogen bromide to the C=C bond | -82
- CN(C=CCl)CC(=O)O + methane (C) -> CCN(C)C=CCl + formic acid (O=CO): exchange of groups with methane | 31
- CN(C=CCl)CC(=O)O -> CN(C)C=CCl + carbon dioxide (O=C=O): loss of carbon dioxide | -31
- CN(C=CCl)CC(=O)O + hydrogen chloride (Cl) -> CN(CC(=O)O)CC(Cl)Cl: addition of hydrogen chloride to the C=C bond | -36
- CN(C=CCl)CC(=O)O + 1,3-butadiene (C=CC=C) -> CN(CC(=O)O)C1CC=CCC1Cl: Diels-Alder reaction with 1,3-butadiene | -158
- CNC(C)(CNO)c1nc(CBr)c2c(O)nccc2n1 + nitric acid (O[N+](=O)[O-]) -> CNC(C)(CNO)c1nc(CBr)c2c(O)ncc([N+](=O)[O-])c2n1 + water (O): nitration of the aromatic ring with nitric acid | -88
- CNC(C)(CNO)c1nc(CBr)c2c(O)nccc2n1 + chlorine (ClCl) -> CNC(C)(CNO)c1nc(CBr)c2c(O)nc(Cl)cc2n1 + hydrogen chloride (Cl): chlorination of the aromatic ring | -124
- CNC(C)(CNO)c1nc(CBr)c2c(O)nccc2n1 + nitric acid (O[N+](=O)[O-]) -> CNC(C)(CNO)c1nc(CBr)c2c(O)nc([N+](=O)[O-])cc2n1 + water (O): nitration of the aromatic ring with nitric acid | -114
- CNC(C)(CNO)c1nc(CBr)c2c(O)nccc2n1 + chlorine (ClCl) -> CC(CNO)(NCCl)c1nc(CBr)c2c(O)nccc2n1 + hydrogen chloride (Cl): chlorination of a saturated carbon | -126